**Reaction enthalpies from bond strengths (calculated, gas phase, 298.15 K, bond dissociation enthalpies in kJ/mol, from a machine-learned potential, ±3 kJ/mol)**

CC(=O)C(O)CC1CCCCNC1 + CCl → CCC(O)C(C)=O + ClC1CCCCNC1: ΔH -17.6 kJ/mol
  broken: C-C in CC(=O)C(O)CC1CCCCNC1 362.4, C-Cl in CCl 349.7
  formed: C-C in CCC(O)C(C)=O 378.4, C-Cl in ClC1CCCCNC1 351.3